**Reaction energies, computed (gas phase, 298.15 K, ±0.6 kcal/mol)**

reaction	type	ΔH (kcal/mol)
C=CCN=CCN(C)C + Cl → CN(C)CC=NCCCCl	addition of hydrogen chloride to the C=C bond	-15.9
C=CCN=CCN(C)C + C → C=CC + CN=CCN(C)C	exchange of groups with methane	3.3
C=CCN=CCN(C)C + [H][H] → CCCN=CCN(C)C	hydrogenation of the C=C bond	-31.3
C=CCN=CCN(C)C + C=CC=C → CN(C)CC=NCC1CC=CCC1	Diels-Alder reaction with 1,3-butadiene	-41.0